Bond dissociation enthalpy by substituent, calculated (isolated molecules, 298.15 K, from a machine-learned potential, ±1.8 kJ/mol)

substituent	molecule	product	bond dissociation enthalpy (kJ/mol)
dimethylamino	CN(C)PCCl	CN(C)P[CH]Cl + [H]	390
hydroxymethyl	OCPCCl	OCP[CH]Cl + [H]	396
H	PCCl	P[CH]Cl + [H]	397
allyl	C=CCPCCl	C=CCP[CH]Cl + [H]	398
propargyl	C#CCPCCl	C#CCP[CH]Cl + [H]	398
methoxymethyl	COCPCCl	COCP[CH]Cl + [H]	401